# Deprotonation enthalpies (calculated, gas phase, 298.15 K, machine-learned potential, ±0.02 eV)

## CC(=O)C=CF

ion formed: atom | deprotonation enthalpy (eV)
- [CH2-]C(=O)C=CF: C | 15.609

## CS(=O)C1COC(=O)C1[Si](C)(C)C

- CS(=O)C1COC(=O)[C-]1[Si](C)(C)C: C | 14.775
- CS(=O)[C-]1COC(=O)C1[Si](C)(C)C: C | 15.617
- [CH2-]S(=O)C1COC(=O)C1[Si](C)(C)C: C | 15.683

## C#Cc1coc(C=C)n1

- [C-]#Cc1coc(C=C)n1: C | 16.013

## O=CCOC(=O)C(O)O

- O=C[CH-]OC(=O)C(O)O: C | 14.688
- O=CCOC(=O)C([O-])O: O | 15.126
- O=CCOC(=O)[C-](O)O: C | 15.848

## NC1(NO)CCCCS1

- NC1(N[O-])CCCCS1: O | 15.835

## Cc1ccc(C=NO)c(C(=O)C2OC2CC(=O)c2ncns2)c1

- Cc1ccc(C=NO)c(C(=O)C2OC2[CH-]C(=O)c2ncns2)c1: C | 14.258
- Cc1ccc(C=N[O-])c(C(=O)C2OC2CC(=O)c2ncns2)c1: O | 14.755
- Cc1ccc(C=NO)c(C(=O)[C-]2OC2CC(=O)c2ncns2)c1: C | 15.448

## CC(=O)c1ccc(Br)s1

- [CH2-]C(=O)c1ccc(Br)s1: C | 15.438

## C#CCNC(=O)OCC#C

- C#CC[N-]C(=O)OCC#C: N | 15.224
- [C-]#CCOC(=O)NCC#C: C | 15.769
- [C-]#CCNC(=O)OCC#C: C | 15.983